# Conformers, computed (gas phase, atoms numbered as in the SMILES, hydrogens last, machine-learned potential, ±0.1 kcal/mol)

## c1cc(CCCc2ccncc2)cc(/N=N/c2nccnn2)c1

conformer: shape, relative energy (kcal/mol)
1: C2-C3-C4-C5 81°; C3-C4-C5-C6 63°; C4-C5-C6-C7 61°; C5-C6-C7-C8 56°; C13-C14-N15-N16 20°, 0.00
2: C2-C3-C4-C5 66°; C3-C4-C5-C6 59°; C4-C5-C6-C7 61°; C5-C6-C7-C8 62°; C13-C14-N15-N16 172°, 0.34
3: C2-C3-C4-C5 -63°; C3-C4-C5-C6 -59°; C4-C5-C6-C7 -60°; C5-C6-C7-C8 116°; C13-C14-N15-N16 180°, 0.67
4: C2-C3-C4-C5 108°; C3-C4-C5-C6 -65°; C4-C5-C6-C7 177°; C5-C6-C7-C8 93°; C13-C14-N15-N16 -177°, 1.08
5: C2-C3-C4-C5 89°; C3-C4-C5-C6 -180°; C4-C5-C6-C7 64°; C5-C6-C7-C8 73°; C13-C14-N15-N16 2°, 1.10

## CC(C)C(=O)/C=C/[C@@H](O)c1ccccc1

1: C1-C2-C4-O5 -17°; C2-C4-C6-C7 178°; C6-C7-C8-O9 -3°; C7-C8-O9-H26 172°; C7-C8-C10-C11 -67°, 0.00
2: C1-C2-C4-O5 -108°; C2-C4-C6-C7 -175°; C6-C7-C8-O9 -2°; C7-C8-O9-H26 170°; C7-C8-C10-C11 118°, 0.03
3: C1-C2-C4-O5 24°; C2-C4-C6-C7 4°; C6-C7-C8-O9 -3°; C7-C8-O9-H26 171°; C7-C8-C10-C11 115°, 0.44
4: C1-C2-C4-O5 -24°; C2-C4-C6-C7 -2°; C6-C7-C8-O9 -1°; C7-C8-O9-H26 171°; C7-C8-C10-C11 115°, 0.64
5: C1-C2-C4-O5 23°; C2-C4-C6-C7 4°; C6-C7-C8-O9 125°; C7-C8-O9-H26 171°; C7-C8-C10-C11 101°, 0.88

## CC(C)C(=O)/C=C\[C@@H](O)c1ccccc1

1: C1-C2-C4-O5 110°; C2-C4-C6-C7 157°; C6-C7-C8-O9 74°; C7-C8-O9-H26 -70°; C7-C8-C10-C11 -118°; hydrogen bond O9-H···O5 1.97 Å, 0.00
2: C1-C2-C4-O5 24°; C2-C4-C6-C7 163°; C6-C7-C8-O9 72°; C7-C8-O9-H26 -70°; C7-C8-C10-C11 -113°; hydrogen bond O9-H···O5 1.96 Å, 0.20
3: C1-C2-C4-O5 14°; C2-C4-C6-C7 -161°; C6-C7-C8-O9 141°; C7-C8-O9-H26 173°; C7-C8-C10-C11 -77°, 0.94
4: C1-C2-C4-O5 -20°; C2-C4-C6-C7 -168°; C6-C7-C8-O9 143°; C7-C8-O9-H26 176°; C7-C8-C10-C11 -80°, 1.01